Enthalpies of homolysis (calculated, isolated molecules, 298.15 K, ±0.5 kcal/mol)

CN(C)c1ccc(C(F)(F)F)cc1Br:

| bond | radicals formed | enthalpy of homolysis (kcal/mol) |
| --- | --- | --- |
| C-N | [CH3] + C[N]c1ccc(C(F)(F)F)cc1Br | 70.5 |
| C-N | C[N]C + FC(F)(F)c1cc[c]c(Br)c1 | 95.1 |
| C-C | CN(C)c1cc[c]cc1Br + F[C](F)F | 111.0 |
| C-F | CN(C)c1ccc([C](F)F)cc1Br + [F] | 119.3 |
| C-Br | CN(C)c1[c]cc(C(F)(F)F)cc1 + [Br] | 77.8 |
| C-H | [CH2]N(C)c1ccc(C(F)(F)F)cc1Br + [H] | 92.1 |
| C-H | CN(C)c1[c]cc(C(F)(F)F)cc1Br + [H] | 112.4 |
| C-H | CN(C)c1c[c]c(C(F)(F)F)cc1Br + [H] | 114.1 |
| C-H | CN(C)c1ccc(C(F)(F)F)[c]c1Br + [H] | 114.6 |

NC(=O)CC(N)CS:

| bond | radicals formed | enthalpy of homolysis (kcal/mol) |
| --- | --- | --- |
| C-N | [NH2] + NC(CS)C[C]=O | 100.4 |
| C-C | N[C]=O + [CH2]C(N)CS | 89.8 |
| C-C | [CH2]C(N)=O + N[CH]CS | 80.6 |
| C-N | NC(=O)C[CH]CS + [NH2] | 87.7 |
| C-C | N[CH]CC(N)=O + [CH2]S | 77.9 |
| C-S | [CH2]C(N)CC(N)=O + [SH] | 76.5 |
| N-H | [NH]C(=O)CC(N)CS + [H] | 114.0 |
| C-H | NC(=O)[CH]C(N)CS + [H] | 96.2 |
| C-H | N[C](CS)CC(N)=O + [H] | 90.9 |
| N-H | [NH]C(CS)CC(N)=O + [H] | 101.5 |
| C-H | NC(=O)CC(N)[CH]S + [H] | 95.7 |
| S-H | NC(=O)CC(N)C[S] + [H] | 87.2 |